## Geometry, calculated (gas phase, Å, at the energy minimum)

### O=C(Nc1cn[nH]n1)N[C@H]1CC[C@H]2NC[C@H](C(=O)O)[C@H]2C1, C12H18N6O3

Rotational constants (GHz): 0.789, 0.123, 0.118

39
O=C(Nc1cn[nH]n1)N[C@H]1CC[C@H]2NC[C@H](C(=O)O)[C@H]2C1
O 0.0671 2.1963 -1.3682
C -0.6254 1.3830 -1.9557
N -1.4290 1.8274 -3.0126
C -2.3326 1.1490 -3.7978
C -3.1615 1.6898 -4.8006
N -3.8824 0.7034 -5.3253
N -3.4901 -0.3584 -4.6586
N -2.5583 -0.1606 -3.7243
N -0.6934 0.0645 -1.6803
C 0.0765 -0.5679 -0.6153
C 1.5823 -0.4973 -0.8434
C 2.3023 -1.3260 0.2126
C 1.9393 -0.9167 1.6339
N 2.4423 0.4171 1.9756
C 1.5732 1.0074 3.0085
C 0.4022 0.0330 3.1823
C 0.6022 -0.8924 4.3505
O 1.6444 -1.1232 4.9084
O -0.5525 -1.5001 4.7042
C 0.4343 -0.7795 1.8712
C -0.2703 -0.0050 0.7587
H -1.3434 2.8177 -3.1573
H -3.2598 2.7026 -5.1455
H -3.8687 -1.2695 -4.8358
H -1.3040 -0.5032 -2.2460
H -0.2246 -1.6200 -0.6444
H 1.8972 0.5436 -0.7882
H 1.8179 -0.8719 -1.8408
H 2.0484 -2.3836 0.0862
H 3.3830 -1.2464 0.0830
H 2.3238 -1.6787 2.3244
H 3.3977 0.3668 2.2954
H 2.0978 1.1481 3.9530
H 1.2030 1.9760 2.6710
H -0.5563 0.5354 3.3058
H -0.3311 -2.0959 5.4308
H -0.0301 -1.7607 1.9898
H 0.0290 1.0429 0.7784
H -1.3502 -0.0471 0.9165

### O=C(Nc1cn[nH]n1)N[C@H]1CC[C@H]2NC[C@@H](C(=O)O)[C@@H]2C1, C12H18N6O3

Rotational constants (GHz): 0.389, 0.282, 0.200

39
O=C(Nc1cn[nH]n1)N[C@H]1CC[C@H]2NC[C@@H](C(=O)O)[C@@H]2C1
O -2.8466 1.9958 1.9896
C -1.7838 1.4021 2.0303
N -0.7563 1.8644 2.8736
C 0.5988 1.6001 2.7584
C 1.6901 2.3515 3.2305
N 2.8139 1.7283 2.8731
N 2.3937 0.6589 2.2369
N 1.0769 0.5250 2.1359
N -1.4777 0.2850 1.3401
C -2.2406 -0.2335 0.2138
C -2.4613 0.8176 -0.8830
C -1.1709 1.2601 -1.5808
C -0.4378 0.0384 -2.0878
N 0.8611 0.2604 -2.7129
C 1.4749 -1.0706 -2.7211
C 0.8694 -1.8943 -1.5248
C 1.9320 -2.2523 -0.5275
O 2.5842 -1.4576 0.1114
O 2.1190 -3.5785 -0.4158
C -0.1491 -0.9152 -0.9319
C -1.4391 -1.4336 -0.3146
H -1.0115 2.7217 3.3325
H 1.7125 3.2732 3.7822
H 3.0003 0.0152 1.7543
H -0.5473 -0.0791 1.4753
H -3.2166 -0.5662 0.5706
H -3.1355 0.3783 -1.6238
H -2.9742 1.6724 -0.4466
H -0.5279 1.7957 -0.8744
H -1.4021 1.9458 -2.3956
H -1.0691 -0.4787 -2.8230
H 1.4027 0.8650 -2.1038
H 1.2147 -1.5741 -3.6510
H 2.5584 -0.9910 -2.6685
H 0.4003 -2.8077 -1.8860
H 2.8266 -3.7056 0.2297
H 0.4009 -0.3249 -0.1942
H -1.2545 -2.1362 0.5012
H -2.0285 -1.9557 -1.0721

### O=C(Nc1cn[nH]n1)N[C@H]1CC[C@@H]2NC[C@H](C(=O)O)[C@H]2C1, C12H18N6O3

Rotational constants (GHz): 0.645, 0.127, 0.117

39
O=C(Nc1cn[nH]n1)N[C@H]1CC[C@@H]2NC[C@H](C(=O)O)[C@H]2C1
O -0.9430 0.5386 -2.5366
C -1.6105 1.1155 -1.6936
N -2.4802 2.1294 -2.1070
C -3.3326 2.9289 -1.3797
C -4.1854 3.9346 -1.8750
N -4.8407 4.4701 -0.8496
N -4.3900 3.8058 0.1901
N -3.4787 2.8640 -0.0586
N -1.5875 0.8608 -0.3694
C -0.7299 -0.1586 0.2230
C -1.1161 -1.5667 -0.2475
C -0.2510 -2.6550 0.3942
C 1.2012 -2.3299 0.1362
N 2.1920 -3.2291 0.7223
C 3.4466 -2.4713 0.6328
C 3.0744 -0.9399 0.5865
C 3.7457 -0.2047 1.7070
O 3.3038 -0.0453 2.8168
O 4.9732 0.2349 1.3537
C 1.5551 -0.9544 0.6928
C 0.7591 0.1436 0.0165
H -2.4486 2.2704 -3.1008
H -4.3427 4.2747 -2.8820
H -4.7054 3.9958 1.1225
H -2.1861 1.4094 0.2274
H -0.9270 -0.0995 1.2971
H -1.0096 -1.6049 -1.3322
H -2.1692 -1.7330 -0.0165
H -0.4240 -2.6880 1.4755
H -0.5122 -3.6330 -0.0097
H 1.3717 -2.3210 -0.9482
H 1.9581 -3.3489 1.7024
H 3.9633 -2.7380 -0.2872
H 4.0997 -2.7175 1.4678
H 3.4077 -0.5114 -0.3579
H 5.3499 0.6449 2.1429
H 1.3065 -0.9698 1.7607
H 0.9873 1.1256 0.4360
H 0.9750 0.1728 -1.0526